Conformers (calculated, isolated molecules, atoms numbered as in the SMILES, hydrogens last, machine-learned potential, ±0.4 kJ/mol):

C=CC[C@H](C=C)C[C@H](C=C)C(F)(F)F

conformer,shape,ΔE (kJ/mol)
1,C1-C2-C3-C4 135°; C2-C3-C4-C5 -66°; C3-C4-C5-C6 -11°; C3-C4-C7-C8 -65°; C4-C7-C8-C9 -59°,0.0
2,C1-C2-C3-C4 -8°; C2-C3-C4-C5 -68°; C3-C4-C5-C6 134°; C3-C4-C7-C8 -65°; C4-C7-C8-C9 -61°,0.4
3,C1-C2-C3-C4 114°; C2-C3-C4-C5 61°; C3-C4-C5-C6 115°; C3-C4-C7-C8 -177°; C4-C7-C8-C9 -167°,0.7
4,C1-C2-C3-C4 109°; C2-C3-C4-C5 176°; C3-C4-C5-C6 115°; C3-C4-C7-C8 -92°; C4-C7-C8-C9 -72°,1.1
5,C1-C2-C3-C4 -7°; C2-C3-C4-C5 -71°; C3-C4-C5-C6 130°; C3-C4-C7-C8 180°; C4-C7-C8-C9 -167°,4.1

C=CC[C@H](C=C)C[C@@H](C=C)C1CCC1

conformer,shape,ΔE (kJ/mol)
1,C1-C2-C3-C4 123°; C2-C3-C4-C5 -63°; C3-C4-C5-C6 120°; C3-C4-C7-C8 -173°; C4-C7-C8-C9 63°,0.0
2,C1-C2-C3-C4 -121°; C2-C3-C4-C5 -168°; C3-C4-C5-C6 -14°; C3-C4-C7-C8 -173°; C4-C7-C8-C9 60°,3.8
3,C1-C2-C3-C4 -118°; C2-C3-C4-C5 -170°; C3-C4-C5-C6 120°; C3-C4-C7-C8 -170°; C4-C7-C8-C9 67°,7.8
4,C1-C2-C3-C4 124°; C2-C3-C4-C5 69°; C3-C4-C5-C6 -124°; C3-C4-C7-C8 -56°; C4-C7-C8-C9 179°,9.5
5,C1-C2-C3-C4 119°; C2-C3-C4-C5 -61°; C3-C4-C5-C6 -112°; C3-C4-C7-C8 -163°; C4-C7-C8-C9 71°,10.3

C=CC[C@H](C=C)C[C@@H](C=C)[C@H]1CO1

conformer,shape,ΔE (kJ/mol)
1,C1-C2-C3-C4 -120°; C2-C3-C4-C5 -169°; C3-C4-C5-C6 -13°; C3-C4-C7-C8 -176°; C4-C7-C8-C9 59°,0.0
2,C1-C2-C3-C4 10°; C2-C3-C4-C5 -162°; C3-C4-C5-C6 -114°; C3-C4-C7-C8 -165°; C4-C7-C8-C9 67°,2.7
3,C1-C2-C3-C4 -112°; C2-C3-C4-C5 65°; C3-C4-C5-C6 118°; C3-C4-C7-C8 -173°; C4-C7-C8-C9 63°,3.8
4,C1-C2-C3-C4 111°; C2-C3-C4-C5 -171°; C3-C4-C5-C6 -14°; C3-C4-C7-C8 -177°; C4-C7-C8-C9 58°,4.0
5,C1-C2-C3-C4 -122°; C2-C3-C4-C5 -71°; C3-C4-C5-C6 -12°; C3-C4-C7-C8 -67°; C4-C7-C8-C9 178°,4.3